## Electron affinities of radicals, computed (gas phase, 298.15 K, machine-learned potential, ±3 kJ/mol)

radical	anion	electron affinity (kJ/mol)
CC(=O)C[C](O)C(=O)Cc1ccc(F)cc1	CC(=O)C[C-](O)C(=O)Cc1ccc(F)cc1	189
[CH2]C(=O)NCCCNC(C)=O	[CH2-]C(=O)NCCCNC(C)=O	203
C#CC=NC([CH2])=O	C#CC=NC([CH2-])=O	227
CC(=O)CC([O])C(=O)Cc1ccc(F)cc1	CC(=O)CC([O-])C(=O)Cc1ccc(F)cc1	260
CC(=O)CC(O)C(=O)[CH]c1ccc(F)cc1	CC(=O)CC(O)C(=O)[CH-]c1ccc(F)cc1	262
CC(=O)[CH]C(O)C(=O)Cc1ccc(F)cc1	CC(=O)[CH-]C(O)C(=O)Cc1ccc(F)cc1	263
[CH2]C(=O)CC(O)C(=O)Cc1ccc(F)cc1	[CH2-]C(=O)CC(O)C(=O)Cc1ccc(F)cc1	269
CC(=O)[N]CCCNC(C)=O	CC(=O)[N-]CCCNC(C)=O	312
[C]#CC=NC(C)=O	[C-]#CC=NC(C)=O	383